# Conformers, computed (isolated molecules, atoms numbered as in the SMILES, hydrogens last, from a machine-learned potential, ±0.1 kcal/mol)

## CC#CO[C@H](C(=O)c1noc(Br)n1)[C@H](/C=N/O)[C@H](O)S(C)(=O)=O

| conformer | shape | energy above the lowest (kcal/mol) |
| --- | --- | --- |
| 1 | C3-O4-C5-C6 -71°; O4-C5-C6-O7 -11°; C5-C6-C8-N9 -10°; O4-C5-C14-C15 68°; C5-C14-C15-N16 113°; hydrogen bond O19-H···O4 1.98 Å | 0.00 |
| 2 | C3-O4-C5-C6 -71°; O4-C5-C6-O7 -7°; C5-C6-C8-N9 173°; O4-C5-C14-C15 59°; C5-C14-C15-N16 97° | 1.19 |
| 3 | C3-O4-C5-C6 -149°; O4-C5-C6-O7 -120°; C5-C6-C8-N9 19°; O4-C5-C14-C15 50°; C5-C14-C15-N16 -93°; hydrogen bond O19-H···O23 2.03 Å | 2.54 |
| 4 | C3-O4-C5-C6 -150°; O4-C5-C6-O7 -78°; C5-C6-C8-N9 1°; O4-C5-C14-C15 -53°; C5-C14-C15-N16 -90°; hydrogen bond O19-H···O23 2.16 Å | 2.60 |
| 5 | C3-O4-C5-C6 -61°; O4-C5-C6-O7 -63°; C5-C6-C8-N9 -179°; O4-C5-C14-C15 -48°; C5-C14-C15-N16 -107°; hydrogen bond O19-H···O23 1.97 Å | 3.04 |

## CC#CO[C@H](C(=O)c1noc(Br)n1)[C@H](/C=N/O)[C@@H](O)S(C)(=O)=O

| conformer | shape | energy above the lowest (kcal/mol) |
| --- | --- | --- |
| 1 | C3-O4-C5-C6 -62°; O4-C5-C6-O7 -67°; C5-C6-C8-N9 -174°; O4-C5-C14-C15 177°; C5-C14-C15-N16 -8°; hydrogen bond O19-H···O7 1.88 Å | 0.00 |
| 2 | C3-O4-C5-C6 -57°; O4-C5-C6-O7 155°; C5-C6-C8-N9 156°; O4-C5-C14-C15 -163°; C5-C14-C15-N16 -104°; hydrogen bond O19-H···N16 1.92 Å | 0.40 |
| 3 | C3-O4-C5-C6 -67°; O4-C5-C6-O7 -17°; C5-C6-C8-N9 -18°; O4-C5-C14-C15 -158°; C5-C14-C15-N16 -115°; hydrogen bond O19-H···N16 1.93 Å | 0.71 |
| 4 | C3-O4-C5-C6 -71°; O4-C5-C6-O7 -21°; C5-C6-C8-N9 -10°; O4-C5-C14-C15 55°; C5-C14-C15-N16 -100°; hydrogen bond O19-H···N16 1.89 Å | 2.79 |
| 5 | C3-O4-C5-C6 -143°; O4-C5-C6-O7 -95°; C5-C6-C8-N9 -174°; O4-C5-C14-C15 -25°; C5-C14-C15-N16 128° | 4.13 |

## Cc1ccc(CC(=O)CC(N)=O)cc1

| conformer | shape | energy above the lowest (kcal/mol) |
| --- | --- | --- |
| 1 | C4-C5-C6-C7 -67°; C5-C6-C7-O8 118°; C6-C7-C9-C10 -145°; C7-C9-C10-N11 -43°; C9-C10-N11-H24 20°; hydrogen bond N11-H···O8 2.01 Å | 0.00 |
| 2 | C4-C5-C6-C7 -65°; C5-C6-C7-O8 109°; C6-C7-C9-C10 141°; C7-C9-C10-N11 39°; C9-C10-N11-H24 -175°; hydrogen bond N11-H···O8 2.00 Å | 0.03 |
| 3 | C4-C5-C6-C7 -113°; C5-C6-C7-O8 -109°; C6-C7-C9-C10 -143°; C7-C9-C10-N11 -38°; C9-C10-N11-H24 175°; hydrogen bond N11-H···O8 2.00 Å | 0.03 |
| 4 | C4-C5-C6-C7 -99°; C5-C6-C7-O8 -116°; C6-C7-C9-C10 72°; C7-C9-C10-N11 97°; C9-C10-N11-H24 -9° | 0.64 |
| 5 | C4-C5-C6-C7 -102°; C5-C6-C7-O8 -118°; C6-C7-C9-C10 75°; C7-C9-C10-N11 91°; C9-C10-N11-H24 -10° | 0.64 |

## C1CS[C@H](O[C@H]2C[C@@H]3CSCC[C@H]3N2)C1

| conformer | shape | energy above the lowest (kcal/mol) |
| --- | --- | --- |
| 1 | S3-C4-O5-C6 75°; C4-O5-C6-C7 159°; C7 on C8 equatorial; N14 on C13 equatorial | 0.00 |
| 2 | S3-C4-O5-C6 70°; C4-O5-C6-C7 88°; C7 on C8 equatorial; N14 on C13 equatorial | 0.23 |
| 3 | S3-C4-O5-C6 69°; C4-O5-C6-C7 81°; C7 on C8 equatorial; N14 on C13 equatorial | 1.40 |
| 4 | S3-C4-O5-C6 77°; C4-O5-C6-C7 161°; C7 on C8 equatorial; N14 on C13 equatorial | 1.50 |
| 5 | S3-C4-O5-C6 170°; C4-O5-C6-C7 -173°; C7 on C8 equatorial; N14 on C13 equatorial | 2.58 |

## C1CS[C@H](O[C@H]2C[C@@H]3CSCC[C@@H]3N2)C1

| conformer | shape | energy above the lowest (kcal/mol) |
| --- | --- | --- |
| 1 | S3-C4-O5-C6 72°; C4-O5-C6-C7 157° | 0.00 |
| 2 | S3-C4-O5-C6 70°; C4-O5-C6-C7 81° | 0.81 |
| 3 | S3-C4-O5-C6 74°; C4-O5-C6-C7 158°; C7 on C8 equatorial; N14 on C13 axial | 1.50 |
| 4 | S3-C4-O5-C6 69°; C4-O5-C6-C7 77°; C7 on C8 equatorial; N14 on C13 axial | 2.28 |
| 5 | S3-C4-O5-C6 84°; C4-O5-C6-C7 -180° | 2.76 |

## Nc1ncc(N[C@H](C(=O)O)c2nc[nH]n2)s1

| conformer | shape | energy above the lowest (kcal/mol) |
| --- | --- | --- |
| 1 | H17-N1-C2-N3 -146°; C4-C5-N6-C7 -103°; C5-N6-C7-C8 168°; N6-C7-C8-O9 -16°; C7-C8-O10-H22 177° | 0.00 |
| 2 | H17-N1-C2-N3 15°; C4-C5-N6-C7 -16°; C5-N6-C7-C8 -149°; N6-C7-C8-O9 14°; C7-C8-O10-H22 10°; hydrogen bond N6-H···O9 2.11 Å; hydrogen bond O10-H···N12 1.86 Å | 0.29 |
| 3 | H17-N1-C2-N3 -143°; C4-C5-N6-C7 13°; C5-N6-C7-C8 178°; N6-C7-C8-O9 -17°; C7-C8-O10-H22 177° | 0.53 |
| 4 | H17-N1-C2-N3 -14°; C4-C5-N6-C7 -11°; C5-N6-C7-C8 -58°; N6-C7-C8-O9 140°; C7-C8-O10-H22 180° | 1.30 |
| 5 | H17-N1-C2-N3 -144°; C4-C5-N6-C7 13°; C5-N6-C7-C8 -79°; N6-C7-C8-O9 151°; C7-C8-O10-H22 8°; hydrogen bond N6-H···N12 2.21 Å | 1.54 |